# Computed bonds broken and formed (gas phase, 298.15 K, bond dissociation enthalpies in kJ/mol, ±2 kJ/mol)

COC(=O)c1nccc(C2CC2)n1 + water, O → hydroxycyclopropane, OC1CC1 + COC(=O)c1ncccn1
Broken: C-C in COC(=O)c1nccc(C2CC2)n1 469.9, O-H in water, O 496.4
Formed: C-O in hydroxycyclopropane, OC1CC1 429.6, C-H in COC(=O)c1ncccn1 446.3
ΔH = 966.3 - 875.9 = 90.4 kJ/mol

COC(=O)c1nccc(C=O)n1 + water, O → methanol, CO + O=Cc1ccnc(C(=O)O)n1
Broken: C-O in COC(=O)c1nccc(C=O)n1 364.1, O-H in water, O 496.4
Formed: C-O in methanol, CO 384.1, O-H in O=Cc1ccnc(C(=O)O)n1 462.2
ΔH = 860.5 - 846.3 = 14.2 kJ/mol

COC(=O)c1nccc(N)n1 + bromine, BrBr → COC(=O)c1nc(N)cc(Br)n1 + hydrogen bromide, Br
Broken: C-H in COC(=O)c1nccc(N)n1 449.6, Br-Br in bromine, BrBr 192.5
Formed: C-Br in COC(=O)c1nc(N)cc(Br)n1 324.2, H-Br in hydrogen bromide, Br 364.7
ΔH = 642.1 - 688.9 = -46.8 kJ/mol